**Calculated enthalpies of isomers of C13H14O4S (isolated molecules, 298.15 K, machine-learned potential, ±0.012 eV)**

isomer	relative enthalpy (eV)
C=C/C=C(/C(=O)S(C)(=O)=O)c1ccc(OC)cc1	0.000
C=C/C=C(\C(=O)S(C)(=O)=O)c1ccc(OC)cc1	0.139